Computed enthalpies of homolysis of CC(=O)C1CSCSC1 (gas phase, 298.15 K, some bonds left out, machine-learned potential, ±2 kJ/mol):

{"bond": "C-C", "radicals_formed": "[CH3] + O=[C]C1CSCSC1", "enthalpy_of_homolysis_kj_per_mol": 349.3}
{"bond": "C-C", "radicals_formed": "C[C]=O + [CH]1CSCSC1", "enthalpy_of_homolysis_kj_per_mol": 327.3}
{"bond": "C-H", "radicals_formed": "[CH2]C(=O)C1CSCSC1 + [H]", "enthalpy_of_homolysis_kj_per_mol": 398.1}
{"bond": "C-H", "radicals_formed": "CC(=O)[C]1CSCSC1 + [H]", "enthalpy_of_homolysis_kj_per_mol": 362.4}
{"bond": "C-H", "radicals_formed": "CC(=O)C1CS[CH]SC1 + [H]", "enthalpy_of_homolysis_kj_per_mol": 368.9}